Bond lengths and angles (calculated, gas phase, atoms numbered as in the SMILES, hydrogens last)

NS(=O)(=O)c1nccc(/C=N/O)n1:

| bond | length (Å) |
| --- | --- |
| N1-S2 | 1.623 |
| S2=O3 | 1.422 |
| S2=O4 | 1.421 |
| S2-C5 | 1.799 |
| C5:N6 | 1.323 |
| N6:C7 | 1.343 |
| C7:C8 | 1.380 |
| C8:C9 | 1.397 |
| C9-C10 | 1.465 |
| C10=N11 | 1.277 |
| N11-O12 | 1.383 |
| C9:N13 | 1.335 |
| N13:C5 | 1.328 |

| angle | value (degrees) |
| --- | --- |
| N1-S2-O3 | 107.3 |
| N1-S2-O4 | 107.2 |
| N1-S2-C5 | 105.8 |
| O3-S2-O4 | 122.6 |
| O3-S2-C5 | 105.7 |
| O4-S2-C5 | 107.2 |
| S2-C5-N6 | 117.4 |
| S2-C5-N13 | 114.1 |
| N6-C5-N13 | 128.5 |
| C5-N6-C7 | 114.9 |
| N6-C7-C8 | 122.5 |
| C7-C8-C9 | 117.0 |
| C8-C9-C10 | 123.1 |
| C8-C9-N13 | 121.5 |

O=C(O)CC(=O)C(=O)S:

| bond | length (Å) |
| --- | --- |
| O1=C2 | 1.202 |
| C2-O3 | 1.341 |
| C2-C4 | 1.506 |
| C4-C5 | 1.508 |
| C5=O6 | 1.204 |
| C5-C7 | 1.544 |
| C7=O8 | 1.206 |
| C7-S9 | 1.753 |

| angle | value (degrees) |
| --- | --- |
| O1-C2-O3 | 123.8 |
| O1-C2-C4 | 124.4 |
| O3-C2-C4 | 111.7 |
| C2-C4-C5 | 109.4 |
| C4-C5-O6 | 123.8 |
| C4-C5-C7 | 114.2 |
| O6-C5-C7 | 122.0 |
| C5-C7-O8 | 119.6 |
| C5-C7-S9 | 116.6 |
| O8-C7-S9 | 123.8 |

O=S(=O)(NCc1ccc(OC(F)(F)F)cc1)c1cn[nH]n1:

| bond | length (Å) |
| --- | --- |
| O1=S2 | 1.425 |
| S2=O3 | 1.421 |
| S2-N4 | 1.623 |
| N4-C5 | 1.467 |
| C5-C6 | 1.507 |
| C6:C7 | 1.394 |
| C7:C8 | 1.388 |
| C8:C9 | 1.385 |
| C9-O10 | 1.403 |
| O10-C11 | 1.343 |
| C11-F12 | 1.344 |
| C11-F13 | 1.315 |
| C11-F14 | 1.334 |
| C9:C15 | 1.384 |
| C15:C16 | 1.391 |
| S2-C17 | 1.755 |
| C17:C18 | 1.399 |
| C18:N19 | 1.332 |
| N19:N20 | 1.323 |
| N20:N21 | 1.317 |
| C16:C6 | 1.392 |
| N21:C17 | 1.333 |

| angle | value (degrees) |
| --- | --- |
| O1-S2-O3 | 122.5 |
| O1-S2-N4 | 107.5 |
| O1-S2-C17 | 104.7 |
| O3-S2-N4 | 106.2 |
| O3-S2-C17 | 108.1 |
| N4-S2-C17 | 107.0 |
| S2-N4-C5 | 121.2 |
| N4-C5-C6 | 113.5 |
| C5-C6-C7 | 120.1 |
| C5-C6-C16 | 120.6 |
| C7-C6-C16 | 119.1 |
| C6-C7-C8 | 120.8 |
| C7-C8-C9 | 118.6 |
| C8-C9-O10 | 118.0 |